Enthalpies of homolysis (computed, gas phase, 298.15 K, from a machine-learned potential, ±0.5 kcal/mol)

CS(=O)c1cc([N+](=O)[O-])on1

| bond | radicals formed | enthalpy of homolysis (kcal/mol) |
| --- | --- | --- |
| C-H | CS(=O)c1[c]c([N+](=O)[O-])on1 + [H] (hydrogen atom) | 125.3 |
| C-H | [CH2]S(=O)c1cc([N+](=O)[O-])on1 + [H] (hydrogen atom) | 103.2 |
| C-N | CS(=O)c1c[c]on1 + O=[N+][O-] | 68.7 |
| C-S | C[S]=O + O=[N+]([O-])c1c[c]no1 | 66.1 |
| C-S | [CH3] (methyl radical) + O=[S]c1cc([N+](=O)[O-])on1 | 53.2 |

CS(=O)c1ccon1

| bond | radicals formed | enthalpy of homolysis (kcal/mol) |
| --- | --- | --- |
| C-H | CS(=O)c1[c]con1 + [H] (hydrogen atom) | 123.6 |
| C-H | CS(=O)c1c[c]on1 + [H] (hydrogen atom) | 119.2 |
| C-H | [CH2]S(=O)c1ccon1 + [H] (hydrogen atom) | 102.9 |
| C-S | C[S]=O + [c]1ccon1 | 66.7 |
| C-S | [CH3] (methyl radical) + O=[S]c1ccon1 | 52.6 |

CSc1cc(-c2ccccc2)no1

| bond | radicals formed | enthalpy of homolysis (kcal/mol) |
| --- | --- | --- |
| C-C | CSc1c[c]no1 + [c]1ccccc1 (phenyl radical) | 122.9 |
| C-H | CSc1[c]c(-c2ccccc2)no1 + [H] (hydrogen atom) | 121.1 |
| C-H | CSc1cc(-c2cc[c]cc2)no1 + [H] (hydrogen atom) | 112.9 |
| C-H | CSc1cc(-c2c[c]ccc2)no1 + [H] (hydrogen atom) | 112.8 |
| C-H | CSc1cc(-c2[c]cccc2)no1 + [H] (hydrogen atom) | 112.5 |
| C-H | [CH2]Sc1cc(-c2ccccc2)no1 + [H] (hydrogen atom) | 95.5 |
| C-S | C[S] + [c]1cc(-c2ccccc2)no1 | 92.5 |
| C-S | [CH3] (methyl radical) + [S]c1cc(-c2ccccc2)no1 | 65.7 |

CSc1cc(C(C)=O)no1

| bond | radicals formed | enthalpy of homolysis (kcal/mol) |
| --- | --- | --- |
| C-H | CSc1[c]c(C(C)=O)no1 + [H] (hydrogen atom) | 122.9 |
| C-C | CSc1c[c]no1 + C[C]=O (acetyl radical) | 101.6 |
| C-H | [CH2]Sc1cc(C(C)=O)no1 + [H] (hydrogen atom) | 96.0 |
| C-H | [CH2]C(=O)c1cc(SC)on1 + [H] (hydrogen atom) | 95.8 |
| C-S | C[S] + CC(=O)c1c[c]on1 | 93.3 |
| C-C | CSc1cc([C]=O)no1 + [CH3] (methyl radical) | 89.1 |
| C-S | [CH3] (methyl radical) + CC(=O)c1cc([S])on1 | 67.1 |